# Computed electron affinities of radicals (gas phase, 298.15 K, from a machine-learned potential, ±0.5 kcal/mol)

radical	anion	electron affinity (kcal/mol)
O=C1[CH]C(F)CN1C1CC1	O=C1[CH-]C(F)CN1C1CC1	50.5
O=C1CC(O)CN1[S]	O=C1CC(O)CN1[S-]	51.9
O=C1[CH]C(O)CN1S	O=C1[CH-]C(O)CN1S	54.3
O=C1[CH]C(O)CN1F	O=C1[CH-]C(O)CN1F	60.0
O=C1[CH]C(O)CN1C(F)(F)F	O=C1[CH-]C(O)CN1C(F)(F)F	61.1
O=C1[CH]C(F)CN1Br	O=C1[CH-]C(F)CN1Br	61.1
O=C1[CH]C(F)CN1Cl	O=C1[CH-]C(F)CN1Cl	61.2
[O]C1CC(=O)N(S)C1	O=C1CC([O-])CN1S	61.4
[O]C1CC(=O)N(F)C1	O=C1CC([O-])CN1F	65.6
[O]C1CC(=O)N(C(F)(F)F)C1	O=C1CC([O-])CN1C(F)(F)F	66.3
O=C1[CH]C(F)CN1[N+](=O)[O-]	O=C1[CH-]C(F)CN1[N+](=O)[O-]	71.8